## Calculated reaction enthalpies from bond strengths (isolated molecules, 298.15 K, bond dissociation enthalpies in kcal/mol, machine-learned potential, ±0.6 kcal/mol)

CC(C)c1cccc(OCN(C)C)c1 + hydrogen bromide, Br -> bromomethane, CBr + CCc1cccc(OCN(C)C)c1
Broken: C-C in CC(C)c1cccc(OCN(C)C)c1 76.3, Br-H in hydrogen bromide, Br 87.2
Formed: C-Br in bromomethane, CBr 70.2, C-H in CCc1cccc(OCN(C)C)c1 87.2
ΔH = 163.5 - 157.4 = 6.1 kcal/mol

CC(C)c1cccc(OCN)c1 + hydrogen sulfide, S -> methanethiol, CS + CCc1cccc(OCN)c1
Broken: C-C in CC(C)c1cccc(OCN)c1 76.4, S-H in hydrogen sulfide, S 90.9
Formed: C-S in methanethiol, CS 74.4, C-H in CCc1cccc(OCN)c1 87.2
ΔH = 167.3 - 161.6 = 5.7 kcal/mol

CCCOc1cccc(C#N)c1 + chlorine, ClCl -> hydrogen chloride, Cl + CC(Cl)COc1cccc(C#N)c1
Broken: H-C in CCCOc1cccc(C#N)c1 100.1, Cl-Cl in chlorine, ClCl 57.8
Formed: H-Cl in hydrogen chloride, Cl 103.0, C-Cl in CC(Cl)COc1cccc(C#N)c1 85.1
ΔH = 157.9 - 188.1 = -30.2 kcal/mol